Enthalpies of isomers of C10H12NO2P (computed, isolated molecules, 298.15 K, ±3 kJ/mol)

{"isomer": "CP(C)C(=O)C(=O)c1ccc(N)cc1", "delta_h_relative_to_the_lowest_isomer_listed_kj_per_mol": 0.0}
{"isomer": "CP(C)/C=C/c1ccc([N+](=O)[O-])cc1", "delta_h_relative_to_the_lowest_isomer_listed_kj_per_mol": 274.4}
{"isomer": "CP(C)c1cccc(/C=C/[N+](=O)[O-])c1", "delta_h_relative_to_the_lowest_isomer_listed_kj_per_mol": 280.4}
{"isomer": "C=CCC[P@@H]c1ccc([N+](=O)[O-])cc1", "delta_h_relative_to_the_lowest_isomer_listed_kj_per_mol": 321.9}